## Geometry (computed, isolated molecules, Å, at the energy minimum)

### Cc1ncc([C@@H](Sc2cnco2)C(F)F)cc1OCC(F)(F)F, C13H11F5N2O2S

Rotational constants (GHz): 0.362, 0.190, 0.160

34
C13H11F5N2O2S
C 1.96 1.82 2.46
C 0.79 1.02 1.97
N -0.41 1.26 2.50
C -1.45 0.54 2.08
C -1.36 -0.48 1.13
C -2.61 -1.21 0.74
S -3.47 -0.48 -0.72
C -2.13 -0.04 -1.72
C -1.38 -0.69 -2.64
N -0.40 0.17 -3.12
C -0.62 1.28 -2.49
O -1.65 1.25 -1.63
C -2.47 -2.71 0.55
F -1.92 -3.26 1.66
F -1.65 -3.01 -0.50
C -0.11 -0.74 0.58
C 0.97 0.02 1.00
O 2.25 -0.22 0.57
C 2.46 -0.25 -0.83
C 2.98 1.09 -1.29
F 3.20 1.07 -2.61
F 4.11 1.43 -0.68
F 2.09 2.07 -1.05
H 2.73 1.18 2.87
H 2.41 2.38 1.64
H 1.61 2.52 3.22
H -2.40 0.78 2.53
H -3.35 -1.08 1.54
H -1.47 -1.71 -2.97
H -0.08 2.20 -2.58
H -3.43 -3.18 0.36
H 0.03 -1.54 -0.13
H 3.23 -0.99 -1.04
H 1.56 -0.48 -1.39

### CS(=O)(=O)CS[C@@H]1Cc2nccc(/C=N/O)c2[C@H]1F, C11H13FN2O3S2

Rotational constants (GHz): 0.580, 0.158, 0.136

32
C11H13FN2O3S2
C 1.50 -4.79 -1.20
S 0.11 -3.74 -1.48
O -0.99 -4.55 -1.94
O 0.54 -2.62 -2.25
C -0.34 -3.16 0.16
S 0.95 -2.22 0.99
C 0.75 -0.61 0.20
C 1.97 0.29 0.45
C 1.37 1.66 0.34
N 2.09 2.77 0.16
C 1.38 3.91 0.10
C -0.00 3.98 0.22
C -0.74 2.81 0.41
C -2.20 2.81 0.57
N -2.82 3.93 0.60
O -4.19 3.72 0.75
C -0.02 1.62 0.46
C -0.46 0.21 0.68
F -1.60 -0.13 -0.04
H 2.30 -4.21 -0.76
H 1.78 -5.15 -2.19
H 1.20 -5.62 -0.57
H -0.57 -4.04 0.76
H -1.24 -2.58 0.01
H 0.63 -0.77 -0.87
H 2.77 0.11 -0.27
H 2.37 0.14 1.45
H 1.95 4.81 -0.05
H -0.51 4.93 0.16
H -2.74 1.87 0.65
H -4.54 4.61 0.76
H -0.69 0.01 1.73

### CS(=O)(=O)CS[C@@H]1Cc2nccc(/C=N\O)c2[C@H]1F, C11H13FN2O3S2

Rotational constants (GHz): 0.677, 0.152, 0.136

32
C11H13FN2O3S2
C 2.48 4.46 1.03
S 0.83 3.95 0.63
O 0.36 3.11 1.68
O 0.08 5.11 0.24
C 1.03 2.96 -0.85
S 2.05 1.49 -0.62
C 0.85 0.37 0.13
C 1.54 -0.80 0.84
C 0.48 -1.87 0.77
N 0.50 -2.97 1.51
C -0.51 -3.82 1.29
C -1.52 -3.63 0.35
C -1.52 -2.48 -0.44
C -2.49 -2.15 -1.50
N -3.53 -2.77 -1.92
O -3.80 -3.95 -1.25
C -0.48 -1.57 -0.19
C -0.13 -0.27 -0.85
F -1.23 0.56 -1.05
H 2.87 5.06 0.22
H 2.38 5.06 1.93
H 3.09 3.58 1.21
H 0.02 2.71 -1.16
H 1.49 3.59 -1.60
H 0.26 0.94 0.85
H 2.43 -1.12 0.31
H 1.82 -0.56 1.86
H -0.51 -4.72 1.90
H -2.28 -4.38 0.24
H -2.32 -1.23 -2.04
H -4.59 -4.26 -1.69
H 0.32 -0.42 -1.84

### C=CCC[C@@H](Cl)C(F)F, C6H9ClF2

Rotational constants (GHz): 1.823, 0.844, 0.708

18
C6H9ClF2
C 0.95 2.26 1.20
C -0.22 1.74 0.84
C -0.72 0.39 1.27
C -0.89 -0.56 0.09
C 0.40 -0.85 -0.64
Cl 1.55 -1.71 0.43
C 0.19 -1.73 -1.85
F 1.34 -1.89 -2.54
F -0.69 -1.11 -2.69
H 1.63 1.71 1.85
H 1.27 3.23 0.86
H -0.87 2.31 0.18
H -1.68 0.50 1.77
H -0.02 -0.04 1.99
H -1.58 -0.12 -0.64
H -1.33 -1.50 0.43
H 0.90 0.06 -0.96
H -0.21 -2.71 -1.61

### O=C1OC[C@@H](c2ccccc2)[C@H]1F, C10H9FO2

Rotational constants (GHz): 2.202, 0.451, 0.434

22
C10H9FO2
O 0.76 2.76 -3.37
C 0.28 1.96 -2.62
O -0.92 1.37 -2.81
C -1.21 0.46 -1.74
C -0.32 0.91 -0.58
C -0.10 -0.11 0.50
C 0.38 -1.39 0.22
C 0.57 -2.31 1.24
C 0.27 -1.97 2.56
C -0.21 -0.70 2.85
C -0.39 0.22 1.83
C 0.90 1.41 -1.33
F 1.73 0.37 -1.70
H -0.96 -0.55 -2.07
H -2.27 0.52 -1.52
H -0.78 1.79 -0.14
H 0.63 -1.67 -0.79
H 0.94 -3.30 1.01
H 0.41 -2.70 3.35
H -0.44 -0.43 3.87
H -0.77 1.21 2.06
H 1.49 2.16 -0.81

### CC(=O)CC(=O)CF, C5H7FO2

Rotational constants (GHz): 2.926, 1.551, 1.269

15
C5H7FO2
C 2.01 -0.40 1.11
C 0.95 -0.45 0.04
O 1.21 -0.42 -1.14
C -0.49 -0.53 0.52
C -1.45 -0.26 -0.61
O -2.22 -1.09 -1.03
C -1.41 1.11 -1.24
F -0.68 1.99 -0.46
H 1.94 0.57 1.62
H 1.84 -1.17 1.85
H 2.99 -0.51 0.66
H -0.64 0.18 1.33
H -0.68 -1.54 0.91
H -0.93 1.03 -2.21
H -2.42 1.49 -1.35